## Computed conformers (gas phase, atoms numbered as in the SMILES, hydrogens last, machine-learned potential, ±0.1 kcal/mol)

### CCc1c[nH]c(C(N)=O)n1

conformer  shape                                                  energy above the lowest (kcal/mol)
1          C1-C2-C3-C4 115°; N5-C6-C7-N8 180°; C6-C7-N8-H18 179°  0.00
2          C1-C2-C3-C4 0°; N5-C6-C7-N8 -180°; C6-C7-N8-H18 180°   0.12

### CCc1c[nH]c(CC)n1

conformer  shape                                energy above the lowest (kcal/mol)
1          C1-C2-C3-C4 116°; N5-C6-C7-C8 -156°  0.00
2          C1-C2-C3-C4 114°; N5-C6-C7-C8 102°   0.09
3          C1-C2-C3-C4 116°; N5-C6-C7-C8 85°    0.11
4          C1-C2-C3-C4 -4°; N5-C6-C7-C8 -89°    0.29

### CCc1c[nH]c(CN)n1

conformer  shape                                                   energy above the lowest (kcal/mol)
1          C1-C2-C3-C4 115°; N5-C6-C7-N8 26°; C6-C7-N8-H19 -166°   0.00
2          C1-C2-C3-C4 -115°; N5-C6-C7-N8 27°; C6-C7-N8-H19 -167°  0.00
3          C1-C2-C3-C4 116°; N5-C6-C7-N8 150°; C6-C7-N8-H19 53°    1.91
4          C1-C2-C3-C4 114°; N5-C6-C7-N8 -168°; C6-C7-N8-H19 61°   1.92

### CCc1c[nH]c(CO)n1

conformer  shape                                                  energy above the lowest (kcal/mol)
1          C1-C2-C3-C4 -117°; N5-C6-C7-O8 36°; C6-C7-O8-H19 68°   0.00
2          C1-C2-C3-C4 116°; N5-C6-C7-O8 32°; C6-C7-O8-H19 70°    0.00
3          C1-C2-C3-C4 117°; N5-C6-C7-O8 -8°; C6-C7-O8-H19 176°   0.24
4          C1-C2-C3-C4 -114°; N5-C6-C7-O8 117°; C6-C7-O8-H19 47°  0.69